# Enthalpies of homolysis, computed (isolated molecules, 298.15 K, some bonds left out, from a machine-learned potential, ±0.02 eV)

## O=C1C=CCC(C2CO2)C1

bond: radicals formed | enthalpy of homolysis (eV)
C-C: O=C1C=CC[CH]C1 + [CH]1CO1 | 4.122
C-H: O=C1[C]=CCC(C2CO2)C1 + hydrogen atom ([H]) | 4.907
C-H: O=C1C=[C]CC(C2CO2)C1 + hydrogen atom ([H]) | 4.704
C-H: O=C1C=C[CH]C(C2CO2)C1 + hydrogen atom ([H]) | 3.639
C-H: O=C1C=CC[C](C2CO2)C1 + hydrogen atom ([H]) | 4.141
C-H: O=C1C=CCC([C]2CO2)C1 + hydrogen atom ([H]) | 4.458
C-H: O=C1C=CCC(C2[CH]O2)C1 + hydrogen atom ([H]) | 4.512
C-H: O=C1[CH]C(C2CO2)CC=C1 + hydrogen atom ([H]) | 4.056

## CCCSCCC

C-C: methyl radical ([CH3]) + [CH2]CSCCC | 3.837
C-C: ethyl radical ([CH2]C) + [CH2]SCCC | 3.501
C-S: [CH2]CC + CCC[S] | 3.164
C-H: [CH2]CCSCCC + hydrogen atom ([H]) | 4.393
C-H: C[CH]CSCCC + hydrogen atom ([H]) | 4.223
C-H: CC[CH]SCCC + hydrogen atom ([H]) | 4.009

## CN(C)CCC(O)CC(N)=O

C-N: methyl radical ([CH3]) + C[N]CCC(O)CC(N)=O | 3.427
C-N: C[N]C + [CH2]CC(O)CC(N)=O | 3.577
C-C: [CH2]N(C)C + [CH2]C(O)CC(N)=O | 3.713
C-C: [CH2]CN(C)C + NC(=O)C[CH]O | 3.867
C-O: CN(C)CC[CH]CC(N)=O + hydroxyl radical ([OH]) | 4.248
C-C: CN(C)CC[CH]O + [CH2]C(N)=O | 3.686
C-C: [CH2]C(O)CCN(C)C + N[C]=O | 3.952
C-N: CN(C)CCC(O)C[C]=O + amino radical ([NH2]) | 4.379
C-H: [CH2]N(C)CCC(O)CC(N)=O + hydrogen atom ([H]) | 4.119
C-H: CN(C)[CH]CC(O)CC(N)=O + hydrogen atom ([H]) | 4.199
C-H: CN(C)C[CH]C(O)CC(N)=O + hydrogen atom ([H]) | 4.343
C-H: CN(C)CC[C](O)CC(N)=O + hydrogen atom ([H]) | 4.010
O-H: CN(C)CCC([O])CC(N)=O + hydrogen atom ([H]) | 4.734
C-H: CN(C)CCC(O)[CH]C(N)=O + hydrogen atom ([H]) | 4.222
N-H: CN(C)CCC(O)CC([NH])=O + hydrogen atom ([H]) | 4.921

## C=CCCN

C-C: vinyl radical ([CH]=C) + [CH2]CN | 4.384
C-C: allyl radical ([CH2]C=C) + [CH2]N | 2.954
C-N: [CH2]CC=C + amino radical ([NH2]) | 3.743
C-H: [CH]=CCCN + hydrogen atom ([H]) | 4.818
C-H: C=[C]CCN + hydrogen atom ([H]) | 4.666
C-H: C=C[CH]CN + hydrogen atom ([H]) | 3.755
C-H: C=CC[CH]N + hydrogen atom ([H]) | 3.971
N-H: C=CCC[NH] + hydrogen atom ([H]) | 4.342

## COC(=O)COc1cccc(C2CC2)c1

C-O: methyl radical ([CH3]) + [O]C(=O)COc1cccc(C2CC2)c1 | 3.864
C-O: methoxy radical (C[O]) + O=[C]COc1cccc(C2CC2)c1 | 4.338
C-C: CO[C]=O + [CH2]Oc1cccc(C2CC2)c1 | 3.838
C-O: [CH2]C(=O)OC + [O]c1cccc(C2CC2)c1 | 2.594
C-O: COC(=O)C[O] + [c]1cccc(C2CC2)c1 | 4.456
C-C: COC(=O)COc1c[c]ccc1 + [CH]1CC1 | 4.901
C-H: [CH2]OC(=O)COc1cccc(C2CC2)c1 + hydrogen atom ([H]) | 4.371
C-H: COC(=O)[CH]Oc1cccc(C2CC2)c1 + hydrogen atom ([H]) | 3.883
C-H: COC(=O)COc1[c]ccc(C2CC2)c1 + hydrogen atom ([H]) | 4.912
C-H: COC(=O)COc1c[c]cc(C2CC2)c1 + hydrogen atom ([H]) | 4.882
C-H: COC(=O)COc1cc[c]c(C2CC2)c1 + hydrogen atom ([H]) | 4.936
C-H: COC(=O)COc1cccc([C]2CC2)c1 + hydrogen atom ([H]) | 4.252
C-H: COC(=O)COc1cccc(C2[CH]C2)c1 + hydrogen atom ([H]) | 4.693
C-H: COC(=O)COc1[c]c(C2CC2)ccc1 + hydrogen atom ([H]) | 4.849

## CS(=O)(=O)C1CN(N)CCO1

C-S: methyl radical ([CH3]) + NN1CCOC([S](=O)=O)C1 | 3.168
C-S: C[S](=O)=O + NN1C[CH]OCC1 | 2.918
N-N: CS(=O)(=O)C1C[N]CCO1 + amino radical ([NH2]) | 2.801
C-H: [CH2]S(=O)(=O)C1CN(N)CCO1 + hydrogen atom ([H]) | 4.569
C-H: CS(=O)(=O)[C]1CN(N)CCO1 + hydrogen atom ([H]) | 4.123
N-H: CS(=O)(=O)C1CN([NH])CCO1 + hydrogen atom ([H]) | 3.603
C-H: CS(=O)(=O)C1CN(N)[CH]CO1 + hydrogen atom ([H]) | 4.112
C-H: CS(=O)(=O)C1CN(N)C[CH]O1 + hydrogen atom ([H]) | 4.255

## C=CC=C(Br)C=O

C-C: vinyl radical ([CH]=C) + [CH]=C(Br)C=O | 5.098
C-Br: C=CC=[C]C=O + bromine atom ([Br]) | 3.553
C-C: C=CC=[C]Br + formyl radical ([CH]=O) | 4.134
C-H: [CH]=CC=C(Br)C=O + hydrogen atom ([H]) | 4.855
C-H: C=[C]C=C(Br)C=O + hydrogen atom ([H]) | 4.177
C-H: C=C[C]=C(Br)C=O + hydrogen atom ([H]) | 4.481
C-H: C=CC=C(Br)[C]=O + hydrogen atom ([H]) | 3.883

## CS(=O)(=O)c1cccc(C(=O)OCC(N)=O)c1

C-S: methyl radical ([CH3]) + NC(=O)COC(=O)c1cccc([S](=O)=O)c1 | 3.137
C-S: C[S](=O)=O + NC(=O)COC(=O)c1c[c]ccc1 | 3.596
C-C: CS(=O)(=O)c1c[c]ccc1 + NC(=O)CO[C]=O | 4.685
C-O: CS(=O)(=O)c1cccc([C]=O)c1 + NC(=O)C[O] | 4.304
C-O: CS(=O)(=O)c1cccc(C([O])=O)c1 + [CH2]C(N)=O | 3.734
C-C: [CH2]OC(=O)c1cccc(S(C)(=O)=O)c1 + N[C]=O | 3.721
C-N: CS(=O)(=O)c1cccc(C(=O)OC[C]=O)c1 + amino radical ([NH2]) | 4.345
C-H: [CH2]S(=O)(=O)c1cccc(C(=O)OCC(N)=O)c1 + hydrogen atom ([H]) | 4.528
C-H: CS(=O)(=O)c1[c]ccc(C(=O)OCC(N)=O)c1 + hydrogen atom ([H]) | 4.974
C-H: CS(=O)(=O)c1c[c]cc(C(=O)OCC(N)=O)c1 + hydrogen atom ([H]) | 4.931
C-H: CS(=O)(=O)c1cc[c]c(C(=O)OCC(N)=O)c1 + hydrogen atom ([H]) | 4.960
C-H: CS(=O)(=O)c1cccc(C(=O)O[CH]C(N)=O)c1 + hydrogen atom ([H]) | 4.038
N-H: CS(=O)(=O)c1cccc(C(=O)OCC([NH])=O)c1 + hydrogen atom ([H]) | 4.927
C-H: CS(=O)(=O)c1[c]c(C(=O)OCC(N)=O)ccc1 + hydrogen atom ([H]) | 4.972